Electron affinities of radicals (computed, isolated molecules, 298.15 K, machine-learned potential, ±0.4 kcal/mol)

| radical | anion | electron affinity (kcal/mol) |
| --- | --- | --- |
| N#CCC(N)C[NH] | N#CCC(N)C[NH-] | 33.4 |
| N#CCC([NH])CN | N#CCC([NH-])CN | 38.8 |
| N#C[CH]C(N)CN | N#C[CH-]C(N)CN | 39.1 |